## Dissociation curves, calculated (gas phase, molecules kept rigid in the shapes that they have in contact, zero with the same shapes far apart, machine-learned potential, ±0.4 kJ/mol)

### dimethylamine (CNC) and isobutane (CC(C)C), C···C

distance (Å): interaction energy (kJ/mol)
3.35: -3.7
3.55: -8.1
3.75: -9.1
3.95: -8.6
4.15: -7.4
4.45: -5.5
4.75: -4.0
5.25: -2.3
5.75: -1.3
6.75: -0.5
7.75: -0.3
9.75: -0.1

### methane (C) and sulfur dioxide (O=S=O), C···S

3.07: -1.2
3.27: -4.4
3.47: -5.1
3.67: -4.7
3.87: -4.0
4.17: -2.9
4.47: -2.0
4.97: -1.1
5.47: -0.6
6.47: -0.3
7.47: -0.1
9.47: 0.0

### dimethyl disulfide (CSSC) and fluorine (FF), S···F

2.44: -3.4
2.64: -7.7
2.84: -8.7
3.04: -8.2
3.24: -7.2
3.54: -5.5
3.84: -3.9
4.34: -2.2
4.84: -1.2
5.84: -0.2
6.84: -0.1
8.84: 0.0